## Conformers of CP(C)c1nc(C#Cc2nsc3c2CCC[C@H]3C=O)n(P(C)C)n1, calculated (isolated molecules, atoms numbered as in the SMILES, hydrogens last, machine-learned potential, ±0.4 kJ/mol)

conformer	shape	relative energy (kJ/mol)
1	C1-P2-C4-N5 -54°; C16-C17-C18-O19 -10°; C6-N20-P21-C22 129°	0.0
2	C1-P2-C4-N5 -157°; C16-C17-C18-O19 -110°; C6-N20-P21-C22 -129°	2.6
3	C1-P2-C4-N5 -155°; C16-C17-C18-O19 -7°; C6-N20-P21-C22 129°	3.3
4	C1-P2-C4-N5 -155°; C16-C17-C18-O19 -8°; C6-N20-P21-C22 -129°	3.5